Bonds broken and formed, computed (gas phase, 298.15 K, bond dissociation enthalpies in kJ/mol, from a machine-learned potential, ±1.9 kJ/mol):

CC(C)(O)O + Cl → CC(O)(O)CCl + [H][H]; broken C-H in CC(C)(O)O 432.7, Cl-H in Cl 431.1; formed C-Cl in CC(O)(O)CCl 359.0, H-H in [H][H] 435.4; ΔH 863.8 - 794.4 = 69.4 kJ/mol

CC(C)C(O)(O)CC=O + Br → O=CBr + CC(C)C(C)(O)O; broken C-C in CC(C)C(O)(O)CC=O 357.8, Br-H in Br 364.7; formed C-Br in O=CBr 283.1, C-H in CC(C)C(C)(O)O 430.5; ΔH 722.5 - 713.6 = 8.9 kJ/mol